**Calculated bonds broken and formed (isolated molecules, 298.15 K, bond dissociation enthalpies in kJ/mol, ±2 kJ/mol)**

Nc1ccc(CSCBr)cc1 + chlorine (ClCl) -> NCl + Clc1ccc(CSCBr)cc1; broken N-C in Nc1ccc(CSCBr)cc1 437.4, Cl-Cl in chlorine (ClCl) 242.0; formed N-Cl in NCl 256.4, C-Cl in Clc1ccc(CSCBr)cc1 406.0; ΔH 679.4 - 662.4 = 17.0 kJ/mol

Nc1ccc(CSCC(=O)O)cc1 + water (O) -> hydroxylamine (NO) + O=C(O)CSCc1ccccc1; broken N-C in Nc1ccc(CSCC(=O)O)cc1 436.4, O-H in water (O) 496.4; formed N-O in hydroxylamine (NO) 265.9, C-H in O=C(O)CSCc1ccccc1 472.3; ΔH 932.8 - 738.2 = 194.6 kJ/mol

O=C(O)CCSCc1cccs1 + hydrogen fluoride (F) -> O=C(O)CCF + SCc1cccs1; broken C-S in O=C(O)CCSCc1cccs1 319.2, F-H in hydrogen fluoride (F) 570.3; formed C-F in O=C(O)CCF 469.0, S-H in SCc1cccs1 368.1; ΔH 889.5 - 837.1 = 52.4 kJ/mol